Calculated geometry (gas phase, Å, at the energy minimum)

**N#Cc1c(C(=O)O)cnnc1C(=O)Cc1nncc2ncsc12, C13H6N6O3S**

Rotational constants (GHz): 0.521, 0.139, 0.133

29
N#Cc1c(C(=O)O)cnnc1C(=O)Cc1nncc2ncsc12
C -1.420 -0.189 3.350
O 3.250 3.030 -2.736
C 2.976 1.859 -2.755
H -2.420 -1.204 -0.486
N 0.232 -0.852 1.270
C -3.517 -0.215 3.934
N 3.092 -1.904 -2.069
O -0.044 -2.560 -1.814
H 0.849 3.323 -2.301
C 0.041 -0.222 -1.524
C 1.354 0.015 -1.981
H -1.740 -2.766 0.011
C 2.306 -1.055 -2.050
C -1.519 -1.708 -0.131
H 0.442 0.461 4.254
H -4.406 -0.077 4.530
C -0.035 0.021 3.390
N -2.333 0.115 4.338
C 0.646 2.283 -2.090
C 1.660 1.335 -2.273
S -3.650 -0.915 2.346
C -0.453 -1.606 -1.200
C -1.945 -0.756 2.195
O 3.782 0.904 -3.218
C -1.066 -1.082 1.154
H 4.602 1.333 -3.496
N 0.754 -0.300 2.381
N -0.866 0.732 -1.369
N -0.574 2.000 -1.660

**N#Cc1c([C@H](F)C#N)nnnc1C(F)(F)OCN, C8H5F3N6O**

Rotational constants (GHz): 0.649, 0.315, 0.252

23
N#Cc1c([C@H](F)C#N)nnnc1C(F)(F)OCN
C 1.490 -0.656 -0.877
C -1.334 0.053 -0.427
H 0.640 2.798 -2.330
F 0.910 -1.309 -1.927
C 1.932 1.252 -2.258
N -1.941 0.668 -1.195
H 1.463 0.719 -3.079
F -3.426 -1.338 1.098
H -2.826 -1.434 3.017
N -3.007 1.680 2.521
N 1.633 2.622 -2.322
C -2.611 -0.882 2.103
H 3.005 1.088 -2.255
N -0.470 -1.818 2.639
N 1.403 -1.737 1.307
H 2.065 3.149 -1.579
C -1.168 -1.133 1.735
F 2.760 -1.089 -0.843
C -0.599 -0.700 0.544
C -2.857 0.552 2.325
N 0.800 -2.104 2.424
C 0.738 -1.054 0.382
O 1.401 0.673 -1.004

**N#Cc1c(C(F)F)c(C(=O)Nc2nnn[nH]2)c(S)c2nnsc12, C10H4F2N8OS2**

Rotational constants (GHz): 0.419, 0.149, 0.117

27
N#Cc1c(C(F)F)c(C(=O)Nc2nnn[nH]2)c(S)c2nnsc12
C 0.507 -0.057 -1.817
N 0.348 -2.552 -4.345
S 1.588 1.174 -2.414
H -2.586 -1.455 1.289
F -2.037 0.445 1.479
C -0.675 -2.177 -2.150
C 0.213 -1.197 -2.594
C -2.249 -3.050 -0.488
F -0.837 -1.234 2.205
N 2.027 2.966 4.042
N 1.164 3.275 2.141
C -1.315 -2.052 -0.906
N -3.003 -3.871 -0.171
H 0.797 3.756 1.336
C 1.251 1.959 2.348
S -0.765 -3.381 -3.350
H 0.927 0.029 1.813
N 0.754 -1.463 -3.832
N 1.662 3.896 3.231
C -1.009 -0.946 -0.119
H 1.988 0.434 -3.458
N 1.785 1.730 3.522
C -1.694 -0.836 1.221
C 0.272 1.236 0.268
O 0.124 2.366 -0.159
C -0.093 0.034 -0.559
N 0.857 0.973 1.469

**N#Cc1c(C=O)ncnc1NOC#Cc1ccc2[nH]ncc2c1, C15H8N6O2**

Rotational constants (GHz): 0.771, 0.096, 0.087

31
N#Cc1c(C=O)ncnc1NOC#Cc1ccc2[nH]ncc2c1
N -2.659 -3.404 4.087
C 1.064 3.393 -1.595
C 2.288 2.613 -4.876
N 2.300 3.928 -4.966
H -3.201 -5.174 3.186
C -2.013 -2.251 3.903
N -2.030 -4.082 1.901
N -0.803 -2.783 0.474
N 1.851 4.385 -3.773
C 1.548 3.381 -2.911
H 1.818 0.019 -3.473
H -0.711 -3.685 0.021
C 0.680 -1.216 -0.251
C -0.784 -0.645 2.462
H 0.856 4.315 -1.071
C -2.657 -4.248 3.061
C 1.822 2.186 -3.600
O -1.504 -0.266 5.130
H 2.609 2.018 -5.714
O 0.525 -2.234 0.567
H 0.495 2.116 0.022
C 1.137 0.951 -1.668
C -1.377 -2.936 1.728
C 1.613 0.952 -2.969
C 0.911 -0.272 -0.962
C 0.865 2.173 -0.992
C -2.059 -1.333 5.088
H 1.786 5.374 -3.626
N -0.359 0.396 2.183
H -2.648 -1.741 5.922
C -1.361 -1.929 2.711

**N#Cc1c(C[C@]23CCC[C@H]2CC3)ccc2[nH]nnc12, C15H16N4**

Rotational constants (GHz): 0.767, 0.252, 0.226

35
N#Cc1c(C[C@]23CCC[C@H]2CC3)ccc2[nH]nnc12
H -1.814 -1.697 -0.514
C -0.825 3.148 -0.395
N -2.187 4.745 -0.893
H 0.022 -0.119 -1.618
H 2.917 -1.830 0.977
H -0.751 0.487 2.361
H 0.548 -3.111 -1.831
C 1.047 -1.083 0.025
C 1.058 -3.065 0.980
N -2.670 4.096 0.190
C -0.040 -2.021 0.666
N -1.080 4.188 -1.256
H 2.578 -2.582 -0.587
C 0.673 -0.981 -1.453
H -1.399 -3.405 -0.347
C 0.249 2.239 -0.359
C -0.125 -2.256 -1.731
H -0.715 -2.196 -2.644
H -3.532 4.407 0.599
H -2.640 2.065 2.306
H 1.570 0.040 1.772
H 2.274 0.650 0.284
H -0.566 -1.641 1.540
C 0.261 1.267 0.637
H 0.903 -4.031 0.499
C -0.795 1.235 1.582
H 1.549 -0.860 -2.091
H 1.222 -3.232 2.042
C 1.303 2.322 -1.324
N 2.171 2.356 -2.090
C 1.359 0.243 0.719
C -1.856 2.116 1.565
C -0.982 -2.405 -0.471
C -1.848 3.076 0.548
C 2.122 -2.166 0.311

**N#Cc1c(CO)ccc2c1[C@H](O)CC2, C11H11NO2**

Rotational constants (GHz): 1.099, 0.571, 0.385

25
N#Cc1c(CO)ccc2c1[C@H](O)CC2
H 2.680 0.346 0.690
H -1.755 -2.684 1.537
C 0.626 0.319 0.086
C 2.136 2.008 -0.611
C -0.256 -0.461 0.828
C 1.543 1.330 -1.857
H 2.284 0.697 -2.349
H -2.383 -1.358 -1.635
H -0.800 -0.001 -2.972
H -3.914 -2.935 0.729
C 0.441 0.479 -1.281
H 1.591 2.927 -0.395
C -0.027 -0.640 2.232
C -0.639 -0.125 -1.909
C -1.355 -1.071 0.205
H 1.620 1.230 2.490
N 0.190 -0.777 3.363
H -2.751 -1.252 1.802
H 3.191 2.251 -0.707
C -1.533 -0.892 -1.162
H 1.185 2.045 -2.595
O 1.684 1.822 1.735
O -3.309 -2.428 0.186
C 1.857 1.058 0.558
C -2.310 -1.889 1.029